**Calculated enthalpies of homolysis (gas phase, 298.15 K, some bonds left out, ±0.5 kcal/mol)**

CC(C)COC(=O)C(O)S

bond	radicals formed	enthalpy of homolysis (kcal/mol)
C-C	[CH3] + C[CH]COC(=O)C(O)S	89.1
C-C	C[CH]C + [CH2]OC(=O)C(O)S	89.9
C-O	CC(C)C[O] + O=[C]C(O)S	102.1
C-C	CC(C)CO[C]=O + O[CH]S	85.8
C-O	CC(C)COC(=O)[CH]S + [OH]	81.0
C-S	CC(C)COC(=O)[CH]O + [SH]	59.8
C-H	[CH2]C(C)COC(=O)C(O)S + [H]	102.0
C-H	C[C](C)COC(=O)C(O)S + [H]	96.9
C-H	CC(C)[CH]OC(=O)C(O)S + [H]	99.5
C-H	CC(C)COC(=O)[C](O)S + [H]	82.8
O-H	CC(C)COC(=O)C([O])S + [H]	107.3
S-H	CC(C)COC(=O)C(O)[S] + [H]	88.4

CSCN=CCN

bond	radicals formed	enthalpy of homolysis (kcal/mol)
C-S	[CH3] + NCC=NC[S]	74.4
C-S	C[S] + [CH2]N=CCN	62.0
C-N	[CH2]SC + [N]=CCN	67.8
C-C	[CH]=NCSC + [CH2]N	84.2
C-N	[CH2]C=NCSC + [NH2]	74.7
C-H	[CH2]SCN=CCN + [H]	94.5
C-H	CS[CH]N=CCN + [H]	82.0
C-H	CSCN=[C]CN + [H]	97.3
C-H	CSCN=C[CH]N + [H]	75.2
N-H	CSCN=CC[NH] + [H]	100.3

OCC1=NOCC1

bond	radicals formed	enthalpy of homolysis (kcal/mol)
C-O	[OH] + [CH2]C1=NOCC1	79.4
C-C	[CH2]O + [C]1=NOCC1	102.2
O-H	[O]CC1=NOCC1 + [H]	106.4
C-H	O[CH]C1=NOCC1 + [H]	79.0
C-H	OCC1=NO[CH]C1 + [H]	93.5
C-H	OCC1=NOC[CH]1 + [H]	84.4

Oc1cccc2ccccc12

bond	radicals formed	enthalpy of homolysis (kcal/mol)
C-O	[OH] + [c]1cccc2ccccc12	111.9
O-H	[O]c1cccc2ccccc12 + [H]	81.5
C-H	Oc1[c]ccc2ccccc12 + [H]	113.6
C-H	Oc1c[c]cc2ccccc12 + [H]	112.8
C-H	Oc1cc[c]c2ccccc12 + [H]	113.9
C-H	Oc1cccc2[c]cccc12 + [H]	113.1
C-H	Oc1cccc2c[c]ccc12 + [H]	112.7
C-H	Oc1cccc2cc[c]cc12 + [H]	112.8
C-H	Oc1cccc2ccc[c]c12 + [H]	111.9

CC(C)CNC(=O)C(N)N

bond	radicals formed	enthalpy of homolysis (kcal/mol)
C-C	[CH3] + C[CH]CNC(=O)C(N)N	89.2
C-C	C[CH]C + [CH2]NC(=O)C(N)N	81.7
C-N	[CH2]C(C)C + [NH]C(=O)C(N)N	100.3
C-N	CC(C)C[NH] + NC(N)[C]=O	100.1
C-C	CC(C)CN[C]=O + N[CH]N	83.5
C-N	CC(C)CNC(=O)[CH]N + [NH2]	78.8
C-H	[CH2]C(C)CNC(=O)C(N)N + [H]	101.7
C-H	C[C](C)CNC(=O)C(N)N + [H]	97.5
C-H	CC(C)[CH]NC(=O)C(N)N + [H]	93.4
N-H	CC(C)C[N]C(=O)C(N)N + [H]	110.6
C-H	CC(C)CNC(=O)[C](N)N + [H]	82.7
N-H	CC(C)CNC(=O)C([NH])N + [H]	100.5

C=CC1CC(=O)N(Br)C1

bond	radicals formed	enthalpy of homolysis (kcal/mol)
C-C	[CH]=C + O=C1C[CH]CN1Br	99.5
Br-N	C=CC1C[N]C(=O)C1 + [Br]	54.5
C-H	[CH]=CC1CC(=O)N(Br)C1 + [H]	111.5
C-H	C=[C]C1CC(=O)N(Br)C1 + [H]	108.8
C-H	C=C[C]1CC(=O)N(Br)C1 + [H]	83.8
C-H	C=CC1[CH]C(=O)N(Br)C1 + [H]	96.1
C-H	C=CC1[CH]N(Br)C(=O)C1 + [H]	94.6

[N-]=[N+]=CC(=O)CCl

bond	radicals formed	enthalpy of homolysis (kcal/mol)
C-C	[CH]=[N+]=[N-] + O=[C]CCl	89.9
C-C	[N-]=[N+]=C[C]=O + [CH2]Cl	80.3
C-Cl	[CH2]C(=O)C=[N+]=[N-] + [Cl]	77.4
C-H	[N-]=[N+]=[C]C(=O)CCl + [H]	106.6
C-H	[N-]=[N+]=CC(=O)[CH]Cl + [H]	91.1

NC(=O)c1cc(S)n[nH]1

bond	radicals formed	enthalpy of homolysis (kcal/mol)
C-N	[NH2] + O=[C]c1cc(S)n[nH]1	101.4
C-C	N[C]=O + Sc1c[c][nH]n1	109.4
C-S	NC(=O)c1c[c]n[nH]1 + [SH]	92.3
N-H	[NH]C(=O)c1cc(S)n[nH]1 + [H]	112.5
C-H	NC(=O)c1[c]c(S)n[nH]1 + [H]	120.6
S-H	NC(=O)c1cc([S])n[nH]1 + [H]	80.9
N-H	NC(=O)C1=CC(S)=N[N]1 + [H]	97.4